## Bonds broken and formed, calculated (gas phase, 298.15 K, bond dissociation enthalpies in kJ/mol, from a machine-learned potential, ±2 kJ/mol)

C=C(C=CSC)c1ccc(OC)cc1 + [H][H] (hydrogen) → COc1ccccc1 (anisole) + C=CC=CSC: ΔH -18.0 kJ/mol
  broken: C-C in C=C(C=CSC)c1ccc(OC)cc1 433.5, H-H in [H][H] (hydrogen) 435.4
  formed: C-H in COc1ccccc1 (anisole) 475.5, C-H in C=CC=CSC 411.4

C=C(C=CSC)c1cccs1 + OO (hydrogen peroxide) → Oc1cccs1 (2-hydroxythiophene) + C=C(O)C=CSC: ΔH -215.0 kJ/mol
  broken: C-C in C=C(C=CSC)c1cccs1 451.4, O-O in OO (hydrogen peroxide) 209.5
  formed: C-O in Oc1cccs1 (2-hydroxythiophene) 462.6, C-O in C=C(O)C=CSC 413.3

C=C(C=C[SiH3])COC + OO (hydrogen peroxide) → C=C(O)C=C[SiH3] + COCO: ΔH -256.9 kJ/mol
  broken: C-C in C=C(C=C[SiH3])COC 364.6, O-O in OO (hydrogen peroxide) 209.5
  formed: C-O in C=C(O)C=C[SiH3] 422.3, C-O in COCO 408.7

C=C(C=C[Si](C)(C)C)CN + S (hydrogen sulfide) → NS + C=C(C)C=C[Si](C)(C)C: ΔH 27.4 kJ/mol
  broken: N-C in C=C(C=C[Si](C)(C)C)CN 305.4, S-H in S (hydrogen sulfide) 380.5
  formed: N-S in NS 278.6, C-H in C=C(C)C=C[Si](C)(C)C 379.9